**Bond dissociation enthalpies, calculated (gas phase, 298.15 K, some bonds left out, from a machine-learned potential, ±2 kJ/mol)**

**CCCC(CC(C)=O)c1c(NC(C)=O)nsc1OC(F)(F)F**

| bond | radicals formed | bond dissociation enthalpy (kJ/mol) |
| --- | --- | --- |
| C-O | CCCC(CC(C)=O)c1c(NC(C)=O)nsc1[O] + F[C](F)F | 292 |
| C-C | CCC[CH]c1c(NC(C)=O)nsc1OC(F)(F)F + [CH2]C(C)=O | 309 |
| C-C | [CH2]CC + CC(=O)C[CH]c1c(NC(C)=O)nsc1OC(F)(F)F | 334 |
| C-N | CCCC(CC(C)=O)c1c([NH])nsc1OC(F)(F)F + acetyl radical (C[C]=O) | 343 |
| C-C | CCCC(C[C]=O)c1c(NC(C)=O)nsc1OC(F)(F)F + methyl radical ([CH3]) | 349 |
| C-C | [CH2]C(CCC)c1c(NC(C)=O)nsc1OC(F)(F)F + acetyl radical (C[C]=O) | 350 |
| C-C | CCCC(CC(C)=O)c1c(N[C]=O)nsc1OC(F)(F)F + methyl radical ([CH3]) | 365 |
| C-C | methyl radical ([CH3]) + [CH2]CC(CC(C)=O)c1c(NC(C)=O)nsc1OC(F)(F)F | 365 |
| C-H | CCC[C](CC(C)=O)c1c(NC(C)=O)nsc1OC(F)(F)F + hydrogen atom ([H]) | 376 |
| C-H | CCCC([CH]C(C)=O)c1c(NC(C)=O)nsc1OC(F)(F)F + hydrogen atom ([H]) | 384 |
| C-H | [CH2]C(=O)CC(CCC)c1c(NC(C)=O)nsc1OC(F)(F)F + hydrogen atom ([H]) | 405 |
| C-H | C[CH]CC(CC(C)=O)c1c(NC(C)=O)nsc1OC(F)(F)F + hydrogen atom ([H]) | 405 |
| N-H | CCCC(CC(C)=O)c1c([N]C(C)=O)nsc1OC(F)(F)F + hydrogen atom ([H]) | 408 |
| C-H | CC[CH]C(CC(C)=O)c1c(NC(C)=O)nsc1OC(F)(F)F + hydrogen atom ([H]) | 410 |
| C-H | [CH2]C(=O)Nc1nsc(OC(F)(F)F)c1C(CCC)CC(C)=O + hydrogen atom ([H]) | 412 |
| C-H | [CH2]CCC(CC(C)=O)c1c(NC(C)=O)nsc1OC(F)(F)F + hydrogen atom ([H]) | 419 |
| C-C | CCC[CH]CC(C)=O + CC(=O)Nc1[c]c(OC(F)(F)F)sn1 | 443 |
| C-O | CCCC(CC(C)=O)c1[c]snc1NC(C)=O + [O]C(F)(F)F | 452 |
| C-N | CCCC(CC(C)=O)c1[c]nsc1OC(F)(F)F + CC([NH])=O | 453 |
| C-F | CCCC(CC(C)=O)c1c(NC(C)=O)nsc1O[C](F)F + fluorine atom ([F]) | 534 |

**C=C(C)c1ccc(CC#N)s1**

| bond | radicals formed | bond dissociation enthalpy (kJ/mol) |
| --- | --- | --- |
| C-H | C=C(C)c1ccc([CH]C#N)s1 + hydrogen atom ([H]) | 327 |
| C-H | [CH2]C(=C)c1ccc(CC#N)s1 + hydrogen atom ([H]) | 376 |
| C-C | C=[C]c1ccc(CC#N)s1 + methyl radical ([CH3]) | 386 |
| C-C | C=C(C)c1cc[c]s1 + [CH2]C#N | 412 |
| C-C | [CH2]c1ccc(C(=C)C)s1 + [C]#N | 423 |
| C-H | [CH]=C(C)c1ccc(CC#N)s1 + hydrogen atom ([H]) | 470 |
| C-H | C=C(C)c1[c]cc(CC#N)s1 + hydrogen atom ([H]) | 483 |
| C-H | C=C(C)c1c[c]c(CC#N)s1 + hydrogen atom ([H]) | 484 |
| C-C | C=[C]C + N#CCc1cc[c]s1 | 499 |

**Cc1cccc(C(=O)NC[N+](=O)[O-])c1**

| bond | radicals formed | bond dissociation enthalpy (kJ/mol) |
| --- | --- | --- |
| C-N | [CH2]NC(=O)c1cccc(C)c1 + O=[N+][O-] | 231 |
| C-H | Cc1cccc(C(=O)N[CH][N+](=O)[O-])c1 + hydrogen atom ([H]) | 365 |
| C-H | [CH2]c1cccc(C(=O)NC[N+](=O)[O-])c1 + hydrogen atom ([H]) | 377 |
| C-N | Cc1cccc(C([NH])=O)c1 + [CH2][N+](=O)[O-] | 400 |
| C-N | Cc1cccc([C]=O)c1 + [NH]C[N+](=O)[O-] | 400 |
| C-C | methyl radical ([CH3]) + O=C(NC[N+](=O)[O-])c1c[c]ccc1 | 435 |
| C-C | Cc1c[c]ccc1 + O=[C]NC[N+](=O)[O-] | 436 |
| N-H | Cc1cccc(C(=O)[N]C[N+](=O)[O-])c1 + hydrogen atom ([H]) | 464 |
| C-H | Cc1[c]c(C(=O)NC[N+](=O)[O-])ccc1 + hydrogen atom ([H]) | 465 |
| C-H | Cc1cc[c]c(C(=O)NC[N+](=O)[O-])c1 + hydrogen atom ([H]) | 466 |
| C-H | Cc1[c]ccc(C(=O)NC[N+](=O)[O-])c1 + hydrogen atom ([H]) | 472 |
| C-H | Cc1c[c]cc(C(=O)NC[N+](=O)[O-])c1 + hydrogen atom ([H]) | 473 |

**C=NOC(=O)COC**

| bond | radicals formed | bond dissociation enthalpy (kJ/mol) |
| --- | --- | --- |
| N-O | C=[N] + COCC([O])=O | 211 |
| C-O | C=N[O] + COC[C]=O | 297 |
| C-O | [CH2]C(=O)ON=C + methoxy radical (C[O]) | 332 |
| C-C | C=NO[C]=O + [CH2]OC | 358 |
| C-O | C=NOC(=O)C[O] + methyl radical ([CH3]) | 358 |
| C-H | C=NOC(=O)[CH]OC + hydrogen atom ([H]) | 367 |
| C-H | [CH2]OCC(=O)ON=C + hydrogen atom ([H]) | 409 |
| C-H | [CH]=NOC(=O)COC + hydrogen atom ([H]) | 440 |

**Fc1ccc(C(F)Cl)cc1**

| bond | radicals formed | bond dissociation enthalpy (kJ/mol) |
| --- | --- | --- |
| C-Cl | F[CH]c1ccc(F)cc1 + chlorine atom ([Cl]) | 304 |
| C-H | F[C](Cl)c1ccc(F)cc1 + hydrogen atom ([H]) | 372 |
| C-F | Fc1ccc([CH]Cl)cc1 + fluorine atom ([F]) | 415 |
| C-C | Fc1cc[c]cc1 + F[CH]Cl | 432 |
| C-H | Fc1c[c]c(C(F)Cl)cc1 + hydrogen atom ([H]) | 475 |
| C-H | Fc1[c]cc(C(F)Cl)cc1 + hydrogen atom ([H]) | 484 |
| C-F | fluorine atom ([F]) + FC(Cl)c1cc[c]cc1 | 529 |

**COC(=O)c1cccnc1C(C)C**

| bond | radicals formed | bond dissociation enthalpy (kJ/mol) |
| --- | --- | --- |
| C-C | C[CH]c1ncccc1C(=O)OC + methyl radical ([CH3]) | 321 |
| C-O | methyl radical ([CH3]) + CC(C)c1ncccc1C([O])=O | 363 |
| C-H | COC(=O)c1cccnc1[C](C)C + hydrogen atom ([H]) | 373 |
| C-C | COC(=O)c1[c]nccc1 + isopropyl radical (C[CH]C) | 401 |
| C-O | methoxy radical (C[O]) + CC(C)c1ncccc1[C]=O | 411 |
| C-H | [CH2]OC(=O)c1cccnc1C(C)C + hydrogen atom ([H]) | 415 |
| C-H | [CH2]C(C)c1ncccc1C(=O)OC + hydrogen atom ([H]) | 427 |
| C-C | CO[C]=O + CC(C)c1[c]cccn1 | 437 |
| C-H | COC(=O)c1cc[c]nc1C(C)C + hydrogen atom ([H]) | 446 |
| C-H | COC(=O)c1[c]ccnc1C(C)C + hydrogen atom ([H]) | 471 |
| C-H | COC(=O)c1c[c]cnc1C(C)C + hydrogen atom ([H]) | 476 |

**ONc1ccc[nH]1**

| bond | radicals formed | bond dissociation enthalpy (kJ/mol) |
| --- | --- | --- |
| N-O | hydroxyl radical ([OH]) + [NH]c1ccc[nH]1 | 161 |
| N-H | O[N]c1ccc[nH]1 + hydrogen atom ([H]) | 285 |
| O-H | [O]Nc1ccc[nH]1 + hydrogen atom ([H]) | 293 |
| N-H | ONC1=CC=C[N]1 + hydrogen atom ([H]) | 339 |
| C-N | [NH]O + [c]1ccc[nH]1 | 377 |
| C-H | ONc1c[c]c[nH]1 + hydrogen atom ([H]) | 499 |
| C-H | ONc1cc[c][nH]1 + hydrogen atom ([H]) | 501 |
| C-H | ONc1[c]cc[nH]1 + hydrogen atom ([H]) | 501 |

**O=Cc1cccc(OCS)c1**

| bond | radicals formed | bond dissociation enthalpy (kJ/mol) |
| --- | --- | --- |
| C-O | [O]c1cccc(C=O)c1 + [CH2]S | 258 |
| C-S | [CH2]Oc1cccc(C=O)c1 + sulfanyl radical ([SH]) | 304 |
| S-H | O=Cc1cccc(OC[S])c1 + hydrogen atom ([H]) | 364 |
| C-H | O=[C]c1cccc(OCS)c1 + hydrogen atom ([H]) | 382 |
| C-H | O=Cc1cccc(O[CH]S)c1 + hydrogen atom ([H]) | 395 |
| C-C | formyl radical ([CH]=O) + SCOc1c[c]ccc1 | 416 |
| C-O | O=Cc1c[c]ccc1 + [O]CS | 423 |
| C-H | O=Cc1cc[c]c(OCS)c1 + hydrogen atom ([H]) | 472 |
| C-H | O=Cc1c[c]cc(OCS)c1 + hydrogen atom ([H]) | 473 |
| C-H | O=Cc1[c]c(OCS)ccc1 + hydrogen atom ([H]) | 475 |
| C-H | O=Cc1[c]ccc(OCS)c1 + hydrogen atom ([H]) | 479 |